Calculated reaction energies (isolated molecules, 298.15 K, ±3 kJ/mol):

reaction,type,ΔH (kJ/mol)
O=[N+]([O-])C1CCCC(Cc2ccccc2)C1 + C -> CC1CCCC([N+](=O)[O-])C1 + Cc1ccccc1,exchange of groups with methane,14
O=[N+]([O-])C1CCCC(Cl)C1 + 3 [H][H] -> NC1CCCC(Cl)C1 + 2 O,reduction of the nitro group with hydrogen,-433
O=[N+]([O-])C1CCCC(F)C1 + 3 [H][H] -> NC1CCCC(F)C1 + 2 O,reduction of the nitro group with hydrogen,-431
O=[N+]([O-])C1CCCC(O)C1 + ClCl -> O=[N+]([O-])C1CCC(Cl)C(O)C1 + Cl,chlorination of a saturated carbon,-132
O=[N+]([O-])NC1CCCCC1 + ClCl -> O=[N+]([O-])NC1CCC(Cl)CC1 + Cl,chlorination of a saturated carbon,-133
OC1CCCC(Cc2ccccc2)C1 + O[N+](=O)[O-] -> O=[N+]([O-])c1cccc(CC2CCCC(O)C2)c1 + O,nitration of the aromatic ring with nitric acid,-124